**Proton affinities (computed, isolated molecules, 298.15 K, machine-learned potential, ±1.9 kJ/mol)**

C=CC(Br)CC#N:

| ion formed | atom | proton affinity (kJ/mol) |
| --- | --- | --- |
| C=CC(Br)CC#[NH+] | N | 788.6 |

C=CCCC(Br)N(C)C:

| ion formed | atom | proton affinity (kJ/mol) |
| --- | --- | --- |
| C=CCCC(Br)[NH+](C)C | N | 918.8 |